## Computed reaction enthalpies from bond strengths (isolated molecules, 298.15 K, bond dissociation enthalpies in kcal/mol, from a machine-learned potential, ±0.5 kcal/mol)

CC(=O)c1cn[nH]c1 + N (ammonia) → Nc1cn[nH]c1 + CC=O (acetaldehyde); broken C-C in CC(=O)c1cn[nH]c1 106.8, N-H in N (ammonia) 107.2; formed C-N in Nc1cn[nH]c1 106.1, C-H in CC=O (acetaldehyde) 89.1; ΔH 214.0 - 195.2 = 18.8 kcal/mol

SC1CN(C2CC2)CCO1 + Cl (hydrogen chloride) → SC1CN(Cl)CCO1 + C1CC1 (cyclopropane); broken N-C in SC1CN(C2CC2)CCO1 91.8, Cl-H in Cl (hydrogen chloride) 103.0; formed N-Cl in SC1CN(Cl)CCO1 56.7, C-H in C1CC1 (cyclopropane) 108.7; ΔH 194.8 - 165.4 = 29.4 kcal/mol

O=[N+]([O-])N1CCC(Cc2ccccc2)CC1 + C (methane) → CN1CCC(Cc2ccccc2)CC1 + O=[NH+][O-]; broken N-N in O=[N+]([O-])N1CCC(Cc2ccccc2)CC1 47.2, C-H in C (methane) 104.7; formed N-C in CN1CCC(Cc2ccccc2)CC1 80.8, N-H in O=[NH+][O-] 70.4; ΔH 151.9 - 151.2 = 0.7 kcal/mol